**Reaction enthalpies from bond strengths, calculated (isolated molecules, 298.15 K, bond dissociation enthalpies in kcal/mol, from a machine-learned potential, ±0.5 kcal/mol)**

N#Cc1cncc(C=O)c1 + [H][H] -> O=Cc1cccnc1 + C#N; broken C-C in N#Cc1cncc(C=O)c1 131.5, H-H in [H][H] 104.1; formed C-H in O=Cc1cccnc1 113.5, C-H in C#N 126.3; ΔH 235.6 - 239.8 = -4.2 kcal/mol

CC(=O)ON=CC1CCC1 + ClCl -> Cl + CC(=O)ON=CC1(Cl)CCC1; broken H-C in CC(=O)ON=CC1CCC1 85.4, Cl-Cl in ClCl 57.8; formed H-Cl in Cl 103.0, C-Cl in CC(=O)ON=CC1(Cl)CCC1 71.5; ΔH 143.2 - 174.5 = -31.3 kcal/mol

C=CCNC(=O)NCC + BrBr -> C=CCBr + CCNC(=O)NBr; broken C-N in C=CCNC(=O)NCC 75.2, Br-Br in BrBr 46.0; formed C-Br in C=CCBr 56.1, N-Br in CCNC(=O)NBr 52.0; ΔH 121.2 - 108.1 = 13.1 kcal/mol